Distorted molecules, computed positions (Å) and forces (kcal/mol/Å, ±0.2). Atoms in the order of the SMILES, hydrogens last

N=COC(F)(F)F

Energy above the relaxed shape: 145.2 kcal/mol

atom x y z Fx Fy Fz
N1 -2.035 -0.725 0.214 -584.6 -235.6 305.2
C2 -1.127 -0.291 -0.076 477.5 137.5 -418.6
O3 -0.090 0.088 0.456 192.1 86.2 185.9
C4 1.165 0.367 0.042 -94.8 182.4 -55.7
F5 1.732 -0.457 -0.590 67.5 -152.2 -83.0
F6 2.057 0.944 0.807 -41.1 2.1 33.4
F7 0.891 1.464 -1.102 11.6 -40.1 60.5
H8 -2.213 -0.671 1.374 7.1 -5.9 -83.6
H9 -0.715 -0.552 -1.335 -35.3 25.5 55.9

C#C[C@H]1CC[C@@H](CC)C1=O

Energy above the relaxed shape: 24.6 kcal/mol

atom x y z Fx Fy Fz
C1 -0.514 -1.910 2.414 67.4 27.0 -66.3
C2 0.335 -1.578 1.581 -20.9 -21.4 9.0
C3 1.287 -1.247 0.445 -9.4 13.3 49.8
C4 0.814 -1.648 -0.903 11.9 -51.8 -27.9
C5 -0.137 -0.582 -1.258 -82.1 -0.1 -17.2
C6 0.450 0.731 -0.752 18.5 -29.2 -98.0
C7 -0.433 1.884 -0.599 -2.0 22.7 83.9
C8 -1.550 1.695 0.424 14.6 -80.1 40.3
C9 1.254 0.313 0.384 4.7 -34.2 -8.1
O10 1.794 1.052 1.122 30.4 32.1 45.0
H11 -1.145 -2.235 3.155 -24.0 -9.0 26.4
H12 2.280 -1.615 0.642 7.1 -0.3 11.7
H13 1.668 -1.603 -1.631 -11.3 -6.0 16.9
H14 0.371 -2.700 -0.922 14.1 33.2 -2.1
H15 -0.405 -0.593 -2.333 7.0 6.0 11.3
H16 -1.115 -0.819 -0.750 19.0 9.0 -5.6
H17 1.175 0.948 -1.645 -13.1 0.6 40.0
H18 0.158 2.727 -0.221 0.8 -1.2 -7.8
H19 -0.909 2.162 -1.450 -20.6 17.7 -67.2
H20 -2.295 0.873 0.125 22.7 30.4 8.8
H21 -1.124 1.373 1.457 -11.6 4.6 -39.5
H22 -2.050 2.571 0.682 -23.3 36.4 -3.7

O=C(O)c1nccc(-c2ccc([N+](=O)[O-])cc2)n1

Energy above the relaxed shape: 168.0 kcal/mol

atom x y z Fx Fy Fz
O1 0.289 -3.649 -2.268 -19.4 -24.9 -8.4
C2 -0.563 -3.054 -2.891 118.7 100.8 177.7
O3 -1.022 -3.296 -3.975 -50.2 -91.9 -143.9
C4 -0.821 -1.547 -2.430 159.8 -195.4 187.7
N5 -1.625 -1.004 -3.100 -95.8 -5.1 -161.8
C6 -1.771 0.206 -2.883 -109.0 249.8 100.0
C7 -1.321 0.775 -1.589 6.5 -54.2 -75.7
C8 -0.461 -0.050 -0.773 -78.1 143.5 0.9
C9 0.040 0.322 0.487 -20.0 140.0 75.4
C10 1.164 -0.176 1.051 -31.8 -177.9 -233.5
C11 1.769 0.164 2.084 138.9 27.7 202.0
C12 1.295 1.245 2.822 -3.7 -36.5 -34.0
N13 1.962 1.430 4.047 -21.4 125.0 73.5
O14 1.349 2.584 4.737 64.2 -110.4 -46.9
O15 3.004 0.851 4.378 -55.1 25.9 -8.5
C16 0.155 1.917 2.298 51.9 21.1 98.3
C17 -0.441 1.563 1.193 -32.1 -85.5 -93.8
N18 -0.231 -1.186 -1.095 10.2 -199.6 -158.4
H19 -1.457 -2.574 -4.381 -24.3 33.4 -7.4
H20 -2.714 0.870 -3.435 72.0 -44.8 27.9
H21 -1.569 1.731 -1.296 -10.9 43.9 5.6
H22 1.598 -1.155 0.380 -25.8 61.9 46.4
H23 2.690 -0.442 2.547 -50.4 35.2 -31.2
H24 -0.278 2.668 2.896 -4.0 21.5 12.7
H25 -1.381 2.054 0.932 9.7 -3.4 -4.7

C#C[C@H]1C(=O)OC[C@@H]1CC=C

Energy above the relaxed shape: 117.4 kcal/mol

atom x y z Fx Fy Fz
C1 -0.106 2.982 2.023 65.4 305.3 394.1
C2 -0.131 2.293 1.186 -64.1 -259.5 -380.5
C3 -0.520 1.456 -0.101 39.7 135.8 134.5
C4 -0.321 2.084 -1.366 22.7 96.5 -8.5
O5 -0.371 3.248 -1.589 -22.6 50.3 -0.9
O6 0.170 1.310 -2.245 8.7 -104.6 -29.6
C7 0.130 -0.052 -1.587 177.9 35.3 -11.5
C8 0.279 0.369 -0.052 -29.5 -232.2 -69.7
C9 -0.191 -0.927 0.822 -24.0 31.8 -19.1
C10 0.713 -2.208 0.565 -84.0 113.0 33.4
C11 0.199 -3.266 0.089 -14.2 -142.4 -60.7
H12 0.261 3.669 2.947 -35.5 -49.0 -67.3
H13 -1.464 1.217 0.000 -117.9 -27.8 13.8
H14 1.141 -0.590 -2.067 -66.8 26.0 33.6
H15 -0.699 -0.510 -1.902 -75.4 -43.4 -18.0
H16 1.246 0.495 0.136 91.5 21.7 16.1
H17 -1.346 -1.106 0.568 58.0 0.6 7.5
H18 -0.217 -0.483 1.852 8.4 -25.6 -10.9
H19 1.592 -2.269 1.040 79.0 6.8 28.2
H20 0.832 -4.243 -0.061 -24.6 46.3 12.0
H21 -0.820 -3.438 -0.274 7.3 14.8 3.6

O/C(=C\Cl)CC1CCC1

Energy above the relaxed shape: 8.3 kcal/mol

atom x y z Fx Fy Fz
O1 -0.394 -1.862 1.842 -0.3 -0.2 0.5
C2 0.554 -0.926 1.606 0.4 0.6 0.0
C3 1.112 -0.182 2.564 -0.2 -0.1 0.0
Cl4 0.642 -0.382 4.220 0.0 0.0 0.2
C5 0.892 -0.784 0.160 0.1 -0.3 -0.3
C6 -0.289 -0.284 -0.653 0.2 0.1 0.2
C7 -0.058 0.080 -2.136 2.7 0.8 0.6
C8 -1.035 1.261 -1.945 130.3 38.2 31.7
C9 -0.783 1.161 -0.424 1.8 0.9 -0.1
H10 -0.572 -1.879 2.791 0.1 0.0 -0.3
H11 1.865 0.563 2.380 0.0 0.0 -0.1
H12 1.728 -0.090 0.058 -0.2 0.1 0.1
H13 1.218 -1.756 -0.218 -0.1 -0.1 -0.1
H14 -1.122 -0.981 -0.563 -0.1 -0.2 0.0
H15 0.962 0.437 -2.289 -0.2 -0.6 0.1
H16 -0.290 -0.668 -2.889 -0.4 -0.1 -0.3
H17 -0.800 2.200 -2.440 2.4 0.5 0.7
H18 -1.933 1.006 -2.165 -136.6 -39.1 -33.1
H19 -1.621 1.317 0.252 -0.3 -0.1 -0.2
H20 0.044 1.804 -0.119 0.2 -0.2 0.5

N#C[C@](N)(COC(F)(F)F)c1ccc(N)cc1

Energy above the relaxed shape: 62.7 kcal/mol

atom x y z Fx Fy Fz
N1 -3.321 -0.187 1.137 -82.0 6.2 4.1
C2 -2.199 -0.266 1.051 92.2 0.1 6.6
C3 -0.724 -0.445 0.986 22.6 33.3 -61.8
N4 -0.281 -1.713 1.453 -3.5 7.3 80.6
C5 0.117 0.706 1.789 -149.7 0.6 -97.1
O6 -0.385 0.527 3.083 -8.8 -13.0 -13.5
C7 0.140 1.387 3.849 101.5 -7.6 151.5
F8 1.602 1.145 4.036 -55.7 7.5 -26.5
F9 0.040 2.617 3.579 -7.1 54.9 -37.7
F10 -0.257 1.282 5.145 -14.1 -16.7 -26.7
C11 -0.305 -0.344 -0.538 88.2 -53.2 106.8
C12 0.975 -0.833 -0.861 -1.6 -26.0 1.1
C13 1.400 -0.763 -2.209 108.5 -65.2 83.6
C14 0.741 -0.161 -3.156 -108.9 62.3 -16.6
N15 1.220 0.048 -4.412 -48.6 25.8 -60.8
C16 -0.553 0.391 -2.701 33.8 22.1 -162.0
C17 -0.986 0.261 -1.483 -111.9 47.5 31.9
H18 -0.752 -2.486 1.036 -10.5 -8.6 -11.4
H19 -0.570 -1.698 2.475 16.7 -14.8 -34.4
H20 -0.262 1.713 1.260 28.7 -45.7 37.1
H21 1.079 0.440 1.615 70.2 -7.8 3.3
H22 1.608 -1.442 -0.143 -23.1 25.8 -19.3
H23 2.438 -1.199 -2.418 -36.1 13.9 4.1
H24 1.858 -0.609 -4.768 23.3 -20.4 -0.2
H25 0.476 0.162 -5.158 27.8 0.5 35.8
H26 -1.227 0.929 -3.479 31.4 -22.4 30.6
H27 -1.983 0.675 -1.211 16.7 -6.2 -9.1

OC(O)(CC1CCC1)c1ccc(C(F)(F)F)cc1

Energy above the relaxed shape: 13.2 kcal/mol

atom x y z Fx Fy Fz
O1 -0.796 -0.361 2.019 4.4 0.4 0.7
C2 -0.692 -0.150 0.624 -4.7 12.1 5.2
O3 -1.964 -0.106 0.067 -20.3 -2.8 -8.0
C4 0.027 1.195 0.420 -11.6 -20.0 32.9
C5 -0.647 2.355 1.114 5.6 29.0 -40.4
C6 -1.943 2.962 0.479 27.2 9.0 15.5
C7 -1.403 4.342 0.842 15.2 32.2 -6.5
C8 0.031 3.809 0.957 -22.8 -64.4 -39.7
C9 0.045 -1.273 -0.056 -4.1 -4.1 -9.8
C10 1.166 -1.826 0.570 -7.7 12.2 3.3
C11 1.900 -2.808 -0.020 -6.4 -35.1 -51.4
C12 1.479 -3.322 -1.305 8.8 42.3 41.3
C13 2.325 -4.302 -2.018 -8.0 -48.5 52.8
F14 3.293 -3.793 -2.722 19.8 9.1 -9.5
F15 2.878 -5.215 -1.096 -1.3 31.9 -20.6
F16 1.593 -5.074 -2.784 -12.7 -9.8 -28.2
C17 0.362 -2.765 -1.913 8.7 -13.6 -15.9
C18 -0.359 -1.743 -1.308 8.2 -4.7 13.7
H19 -1.284 -1.181 2.152 1.7 1.8 -2.1
H20 -2.451 0.631 0.453 5.4 -2.4 -0.7
H21 0.116 1.337 -0.629 3.4 7.1 -20.8
H22 0.994 1.028 0.853 18.7 4.9 2.0
H23 -0.838 2.175 2.129 -1.2 -10.4 33.4
H24 -2.882 2.692 0.917 -13.8 -4.7 1.7
H25 -1.931 2.838 -0.577 -4.6 -6.4 -20.8
H26 -1.517 5.191 0.135 -6.1 -13.0 11.0
H27 -1.701 4.641 1.831 -11.3 6.0 7.9
H28 0.552 3.783 -0.013 -3.7 7.0 5.7
H29 0.720 4.040 1.713 13.7 18.8 24.9
H30 1.452 -1.462 1.534 1.8 4.3 9.2
H31 2.760 -3.262 0.437 3.5 1.6 5.3
H32 0.087 -3.143 -2.902 -2.1 4.9 9.3
H33 -1.242 -1.366 -1.782 -3.8 5.6 -1.5

C#C[C@H]1O[C@@H]1c1ccc(C)cc1

Energy above the relaxed shape: 153.6 kcal/mol

atom x y z Fx Fy Fz
C1 -0.580 4.355 2.984 23.4 -440.4 -433.8
C2 -0.361 3.649 1.941 -43.1 20.9 59.6
C3 -0.320 2.558 0.772 -14.4 127.4 130.2
O4 0.851 2.681 0.112 88.8 137.7 -119.1
C5 0.761 1.696 0.882 -15.9 -220.7 34.0
C6 0.541 0.348 0.202 -25.8 -3.2 -63.4
C7 0.213 0.275 -1.195 -12.8 51.5 22.8
C8 -0.223 -0.951 -1.789 15.0 138.3 -73.3
C9 -0.202 -2.067 -1.161 69.9 -87.4 134.7
C10 -0.236 -3.322 -1.827 -108.4 -59.4 121.6
C11 0.231 -2.080 0.282 -12.9 -35.0 -38.6
C12 0.446 -0.875 0.866 57.2 -13.7 85.6
H13 -0.568 4.976 3.509 3.3 372.7 325.4
H14 -1.085 2.542 0.136 -78.4 -16.6 -41.1
H15 1.243 1.560 1.786 32.1 11.1 42.4
H16 0.171 1.293 -1.777 5.3 -51.9 22.4
H17 -0.393 -0.930 -2.883 -1.7 -1.2 17.2
H18 0.430 -4.078 -1.841 78.0 -35.0 7.1
H19 -0.757 -3.398 -2.648 -54.6 10.3 -112.4
H20 -1.094 -3.951 -1.117 44.2 27.8 -36.1
H21 0.500 -3.049 0.910 -24.0 46.2 -40.5
H22 0.884 -1.014 1.952 -25.4 20.7 -44.4